## Heats of reaction (computed, isolated molecules, 298.15 K, from a machine-learned potential, ±3 kJ/mol)

reaction,heat of reaction (kJ/mol)
CC(C)(C)NCc1c(Br)nnn1B(O)OC(=O)O + Cl → CC(C)(C)NCc1c(Cl)nnn1B(O)OC(=O)O + Br,5
C=CN(C)CCC(=O)O + C=CC=C → CN(CCC(=O)O)C1CC=CCC1,-148
COC(=O)CC(=O)CO + NO → COC(=O)CC(CO)=NO + O,-49